Enthalpies of isomers of C17H11N3O, computed (isolated molecules, 298.15 K, ±0.9 kcal/mol)

| isomer | enthalpy above the lowest of these (kcal/mol) |
| --- | --- |
| c1ccc2nc(Oc3ccc4cnccc4c3)ncc2c1 | 0.0 |
| CC(=O)c1cccc2c1ncc1cc(/C=C/C#N)ncc12 | 10.7 |